# Calculated conformers (gas phase, atoms numbered as in the SMILES, hydrogens last, ±0.1 kcal/mol)

## CC(=O)Nc1ccc(CF)s1

conformer: shape | ΔE (kcal/mol)
1: C1-C2-N4-C5 -180°; C2-N4-C5-C6 180°; C7-C8-C9-F10 -7° | 0.00
2: C1-C2-N4-C5 -3°; C2-N4-C5-C6 86°; C7-C8-C9-F10 100° | 0.74
3: C1-C2-N4-C5 -178°; C2-N4-C5-C6 -2°; C7-C8-C9-F10 1° | 1.63
4: C1-C2-N4-C5 -2°; C2-N4-C5-C6 -174°; C7-C8-C9-F10 -106° | 2.28
5: C1-C2-N4-C5 -2°; C2-N4-C5-C6 2°; C7-C8-C9-F10 -106° | 2.68

## O=[N+]([O-])c1ccc(-c2ccc(C3CCC3)[nH]2)cc1

1: O1-N2-C4-C5 -180°; C6-C7-C8-C9 160°; C10-C11-C12-C13 121° | 0.00
2: O1-N2-C4-C5 0°; C6-C7-C8-C9 20°; C10-C11-C12-C13 105° | 0.21
3: O1-N2-C4-C5 -179°; C6-C7-C8-C9 160°; C10-C11-C12-C13 -59° | 0.43
4: O1-N2-C4-C5 180°; C6-C7-C8-C9 17°; C10-C11-C12-C13 3° | 0.97

## C[C@H]1CO[C@H](CO[C@H]2S[C@H]2C(=O)O)[C@H](O)[C@H]2SCO[C@@H]2C1

1: O4-C5-C6-O7 -171°; C5-C6-O7-C8 -83°; C6-O7-C8-S9 81°; S9-C10-C11-O12 -112°; C10-C11-O13-H33 10°; hydrogen bond O13-H···O7 1.78 Å | 0.00
2: O4-C5-C6-O7 176°; C5-C6-O7-C8 180°; C6-O7-C8-S9 74°; S9-C10-C11-O12 13°; C10-C11-O13-H33 -179° | 0.99
3: O4-C5-C6-O7 70°; C5-C6-O7-C8 172°; C6-O7-C8-S9 -161°; S9-C10-C11-O12 -165°; C10-C11-O13-H33 -2° | 1.67
4: O4-C5-C6-O7 -51°; C5-C6-O7-C8 90°; C6-O7-C8-S9 173°; S9-C10-C11-O12 -141°; C10-C11-O13-H33 180°; hydrogen bond O15-H···O7 2.11 Å | 2.58
5: O4-C5-C6-O7 73°; C5-C6-O7-C8 -134°; C6-O7-C8-S9 81°; S9-C10-C11-O12 9°; C10-C11-O13-H33 -179° | 3.69

## C[C@H]1CO[C@@H](CO[C@H]2S[C@H]2C(=O)O)[C@@H](O)[C@H]2SCO[C@H]2C1

1: O4-C5-C6-O7 -175°; C5-C6-O7-C8 -175°; C6-O7-C8-S9 80°; S9-C10-C11-O12 -169°; C10-C11-O13-H33 -2°; hydrogen bond O15-H···O19 2.13 Å | 0.00
2: O4-C5-C6-O7 -61°; C5-C6-O7-C8 99°; C6-O7-C8-S9 100°; S9-C10-C11-O12 -170°; C10-C11-O13-H33 -1°; hydrogen bond O15-H···O19 2.08 Å | 0.26
3: O4-C5-C6-O7 -59°; C5-C6-O7-C8 101°; C6-O7-C8-S9 87°; S9-C10-C11-O12 -121°; C10-C11-O13-H33 8°; hydrogen bond O13-H···O7 1.83 Å | 0.93
4: O4-C5-C6-O7 -176°; C5-C6-O7-C8 141°; C6-O7-C8-S9 -159°; S9-C10-C11-O12 -175°; C10-C11-O13-H33 -1° | 1.41
5: O4-C5-C6-O7 -176°; C5-C6-O7-C8 145°; C6-O7-C8-S9 -159°; S9-C10-C11-O12 -175°; C10-C11-O13-H33 0° | 1.47

## C[C@H]1CO[C@@H](CO[C@H]2S[C@H]2C(=O)O)[C@@H](O)[C@H]2SCO[C@@H]2C1

1: O4-C5-C6-O7 -64°; C5-C6-O7-C8 101°; C6-O7-C8-S9 100°; S9-C10-C11-O12 -170°; C10-C11-O13-H33 -1° | 0.00
2: O4-C5-C6-O7 -71°; C5-C6-O7-C8 -100°; C6-O7-C8-S9 81°; S9-C10-C11-O12 3°; C10-C11-O13-H33 -179° | 0.89
3: O4-C5-C6-O7 -171°; C5-C6-O7-C8 -154°; C6-O7-C8-S9 82°; S9-C10-C11-O12 -165°; C10-C11-O13-H33 179° | 1.86
4: O4-C5-C6-O7 -70°; C5-C6-O7-C8 156°; C6-O7-C8-S9 -164°; S9-C10-C11-O12 -6°; C10-C11-O13-H33 -171° | 2.38
5: O4-C5-C6-O7 -176°; C5-C6-O7-C8 171°; C6-O7-C8-S9 -170°; S9-C10-C11-O12 164°; C10-C11-O13-H33 179° | 4.05

## C=CCS(=O)(=O)c1ccc(OC)cc1

1: C1-C2-C3-S4 -113°; C2-C3-S4-O5 178°; C3-S4-C7-C8 -96°; C9-C10-O11-C12 -1° | 0.00
2: C1-C2-C3-S4 -113°; C2-C3-S4-O5 -50°; C3-S4-C7-C8 -92°; C9-C10-O11-C12 -179° | 0.04
3: C1-C2-C3-S4 -100°; C2-C3-S4-O5 -171°; C3-S4-C7-C8 -86°; C9-C10-O11-C12 -180° | 0.91
4: C1-C2-C3-S4 100°; C2-C3-S4-O5 -58°; C3-S4-C7-C8 -91°; C9-C10-O11-C12 180° | 0.94